Enthalpies of isomers (calculated, isolated molecules, 298.15 K)

C12H18N10O2 (±0.015 eV)

isomer: ΔH relative to the lowest isomer listed (eV)
C[C@](CC(=O)[C@@H]1CCCN1)(Nc1nnno1)c1cc(NN)nnn1: 0.000
C[C@](CC(=O)[C@H]1CCCN1)(Nc1nnno1)c1cc(NN)nnn1: 0.004

C6H14O3S (±0.009 eV)

CCC[C@](O)(OC)[S@@](C)=O: 0.041
CCC[C@](O)(OC)[S@](C)=O: 0.000

C8H14N2O2S (±0.01 eV)

NC(=O)[C@H]1CCS[C@@H](C(N)=O)CC1: 0.009
NC(=O)[C@H]1CCS[C@H](C(N)=O)CC1: 0.000

C10H11N5O (±0.011 eV)

C#C[C@@H]1NC[C@@H](C(=O)c2ncncn2)CN1: 0.000
C#C[C@@H]1NC[C@H](C(=O)c2ncncn2)CN1: 0.017

C5H6N2O2S (±0.02 eV)

CC(=O)Nc1csc(O)n1: 0.000
NCc1csc(C(=O)O)n1: 0.175

C10H15BO4 (±0.011 eV)

OB(O)C[C@H](O)[C@@H](O)Cc1ccccc1: 0.000
OB(O)C[C@H](O)[C@H](O)Cc1ccccc1: 0.033